## Geometry and vibrations (calculated, isolated molecules, Å, at the energy minimum)

### C[C@H](C[C@H]1CCOCCC[C@H]1CN)[C@@H]1CCS[C@@H](NN)O1, C15H31N3O2S

52
C[C@H](C[C@H]1CCOCCC[C@H]1CN)[C@@H]1CCS[C@@H](NN)O1
C 1.955 1.423 2.353
C 0.939 0.866 1.363
C 1.029 -0.660 1.319
C 0.085 -1.366 0.338
C 0.404 -2.873 0.271
C 0.607 -3.419 -1.136
O -0.544 -3.420 -1.960
C -0.880 -2.167 -2.533
C -2.105 -1.514 -1.879
C -2.323 -1.805 -0.395
C -1.408 -1.095 0.607
C -1.841 -1.477 2.030
N -1.648 -0.375 2.977
C 1.067 1.480 -0.024
C 2.374 1.180 -0.765
C 2.722 2.313 -1.727
S 1.250 2.949 -2.569
C 0.406 3.525 -1.052
N -0.997 3.337 -1.282
N -1.806 3.623 -0.145
O 0.917 2.898 0.109
H 1.929 2.511 2.375
H 1.730 1.052 3.353
H 2.972 1.110 2.107
H -0.053 1.133 1.729
H 0.857 -1.035 2.330
H 2.054 -0.942 1.054
H 0.303 -0.951 -0.647
H 1.331 -3.070 0.816
H -0.370 -3.463 0.765
H 1.410 -2.858 -1.632
H 0.918 -4.461 -1.077
H -1.102 -2.353 -3.585
H -0.012 -1.506 -2.506
H -2.060 -0.435 -2.052
H -2.993 -1.871 -2.404
H -3.349 -1.517 -0.155
H -2.268 -2.885 -0.245
H -1.580 -0.017 0.496
H -1.248 -2.323 2.384
H -2.882 -1.820 1.998
H -1.890 -0.677 3.912
H -2.287 0.378 2.750
H 0.237 1.113 -0.635
H 2.263 0.244 -1.316
H 3.197 1.053 -0.060
H 3.194 3.138 -1.198
H 3.400 1.982 -2.510
H 0.594 4.585 -0.889
H -1.186 2.388 -1.577
H -2.049 4.604 -0.182
H -1.264 3.467 0.700

Vibrational wavenumbers, cm⁻¹: 21, 28, 36, 61, 72, 85, 100, 121, 137, 184, 187, 196, 201, 210, 220, 225, 247, 262, 270, 276, 288, 304, 332, 348, 367, 381, 401, 409, 429, 440, 498, 514, 538, 552, 566, 574, 606, 661, 711, 750, 768, 781, 792, 826, 840, 845, 872, 890, 894, 906, 914, 958, 965, 974, 982, 985, 1016, 1028, 1029, 1034, 1042, 1063, 1074, 1089, 1104, 1106, 1108, 1122, 1145, 1151, 1158, 1166, 1168, 1193, 1197, 1210, 1222, 1227, 1252, 1257, 1271, 1291, 1303, 1310, 1314, 1319, 1329, 1331, 1339, 1342, 1350, 1370, 1376, 1382, 1388, 1393, 1397, 1398, 1402, 1409, 1415, 1417, 1429, 1435, 1436, 1471, 1478, 1480, 1488, 1489, 1496, 1498, 1500, 1508, 1510, 1520, 1528, 1658, 1678, 2980, 2987, 2991, 3005, 3016, 3026, 3026, 3030, 3033, 3034, 3039, 3054, 3060, 3061, 3070, 3071, 3073, 3076, 3080, 3084, 3086, 3088, 3089, 3106, 3126, 3127, 3454, 3488, 3535, 3566, 3573
Zero-point energy: 1236.0 kJ/mol
Entropy at 298.15 K (vibrations below 60 cm^-1 counted as 60): 645.7 J/(mol K)
Rotational constants (GHz): 0.352, 0.199, 0.181

### CCc1cc(/C(N)=N/O)cc(C(=O)Nc2nnco2)c1C#N, C13H12N6O3

34
CCc1cc(/C(N)=N/O)cc(C(=O)Nc2nnco2)c1C#N
C 1.322 -1.312 -2.723
C -0.158 -1.491 -2.380
C -0.463 -0.963 -1.007
C -0.495 -1.815 0.090
C -0.728 -1.334 1.378
C -0.774 -2.265 2.522
N -1.426 -1.868 3.662
N -0.136 -3.377 2.402
O -0.305 -4.139 3.578
C -0.924 0.030 1.574
C -0.878 0.907 0.499
C -1.138 2.345 0.814
O -2.047 2.676 1.542
N -0.329 3.318 0.251
C 0.898 3.160 -0.340
N 1.753 2.205 -0.214
N 2.794 2.529 -1.101
C 2.469 3.649 -1.634
O 1.271 4.128 -1.203
C -0.665 0.409 -0.792
C -0.659 1.286 -1.927
N -0.635 1.983 -2.852
H 1.531 -1.691 -3.721
H 1.947 -1.850 -2.011
H 1.605 -0.261 -2.690
H -0.424 -2.547 -2.417
H -0.771 -0.976 -3.121
H -0.345 -2.876 -0.051
H -2.218 -1.263 3.531
H -1.564 -2.604 4.335
H 0.216 -4.922 3.389
H -1.089 0.432 2.563
H -0.652 4.261 0.400
H 3.018 4.235 -2.346

Vibrational wavenumbers, cm⁻¹: 25, 39, 50, 55, 62, 76, 86, 105, 117, 143, 160, 182, 194, 231, 251, 297, 301, 309, 326, 350, 353, 363, 382, 423, 457, 476, 494, 512, 527, 554, 565, 586, 622, 634, 643, 696, 713, 732, 741, 771, 790, 804, 835, 849, 910, 922, 924, 940, 963, 974, 992, 1018, 1059, 1084, 1093, 1115, 1127, 1142, 1199, 1225, 1243, 1261, 1290, 1312, 1322, 1342, 1353, 1373, 1418, 1449, 1455, 1497, 1506, 1512, 1516, 1525, 1568, 1609, 1631, 1654, 1660, 1709, 1755, 2272, 3042, 3054, 3097, 3125, 3126, 3203, 3209, 3305, 3579, 3608, 3693, 3860
Zero-point energy: 662.1 kJ/mol
Entropy at 298.15 K (vibrations below 60 cm^-1 counted as 60): 619.5 J/(mol K)
Rotational constants (GHz): 0.467, 0.187, 0.161

### CCc1cc(/C(N)=N\O)cc(C(=O)Nc2nnco2)c1C#N, C13H12N6O3

34
CCc1cc(/C(N)=N\O)cc(C(=O)Nc2nnco2)c1C#N
C -3.214 0.201 -0.137
C -2.524 -0.991 0.529
C -1.044 -0.969 0.272
C -0.498 -1.699 -0.779
C 0.866 -1.653 -1.063
C 1.463 -2.471 -2.143
N 2.731 -2.980 -1.881
N 0.978 -2.701 -3.309
O -0.221 -1.997 -3.542
C 1.702 -0.856 -0.282
C 1.178 -0.092 0.751
C 2.160 0.700 1.554
O 3.198 0.211 1.941
N 1.866 2.015 1.873
C 0.912 2.827 1.316
N 0.324 2.738 0.173
N -0.603 3.795 0.158
C -0.450 4.416 1.269
O 0.500 3.866 2.072
C -0.192 -0.160 1.036
C -0.756 0.586 2.124
N -1.230 1.191 2.991
H -3.053 0.183 -1.214
H -2.819 1.141 0.244
H -4.286 0.178 0.054
H -2.715 -0.974 1.602
H -2.935 -1.923 0.140
H -1.145 -2.318 -1.381
H 3.052 -3.598 -2.610
H 2.830 -3.384 -0.963
H -0.380 -2.192 -4.467
H 2.763 -0.818 -0.482
H 2.504 2.435 2.531
H -0.960 5.293 1.622

Vibrational wavenumbers, cm⁻¹: 26, 36, 45, 54, 61, 76, 88, 107, 129, 144, 165, 175, 199, 231, 243, 272, 298, 302, 319, 351, 355, 374, 379, 394, 442, 474, 486, 510, 553, 559, 575, 595, 607, 643, 662, 691, 706, 732, 738, 762, 790, 805, 834, 847, 904, 911, 930, 945, 964, 979, 991, 1018, 1058, 1084, 1093, 1127, 1132, 1165, 1202, 1221, 1242, 1263, 1293, 1312, 1320, 1337, 1355, 1389, 1416, 1420, 1459, 1496, 1500, 1506, 1515, 1524, 1569, 1610, 1639, 1651, 1660, 1702, 1757, 2272, 3042, 3054, 3096, 3125, 3126, 3215, 3217, 3305, 3544, 3607, 3653, 3850
Zero-point energy: 661.5 kJ/mol
Entropy at 298.15 K (vibrations below 60 cm^-1 counted as 60): 619.1 J/(mol K)
Rotational constants (GHz): 0.445, 0.206, 0.175